Vibrations of CS[C@@](C)(N)C#N, C4H8N2S, calculated (isolated molecules, harmonic)

Harmonic vibrations (cm^-1): 82, 150, 178, 185, 226, 240, 284, 335, 362, 408, 497, 580, 628, 743, 814, 860, 965, 982, 993, 1064, 1127, 1220, 1341, 1362, 1413, 1479, 1491, 1497, 1499, 1660, 2285, 3043, 3054, 3133, 3139, 3149, 3157, 3502, 3595
Zero-point energy: 315 kJ/mol
Entropy at 298.15 K (vibrations below 60 cm^-1 counted as 60): 379.4 J/(mol K)
Rotational constants (GHz): 2.546, 2.019, 1.579